Electron affinities of radicals (calculated, gas phase, 298.15 K, ±2 kJ/mol):

| radical | anion | electron affinity (kJ/mol) |
| --- | --- | --- |
| C[CH]S(=O)(=O)NCc1ccccc1 | C[CH-]S(=O)(=O)NCc1ccccc1 | 186.0 |
| CCS(=O)(=O)[N]Cc1ccccc1 | CCS(=O)(=O)[N-]Cc1ccccc1 | 295.0 |
| [O]CCC1C=C1c1ccc(Cl)cc1 | [O-]CCC1C=C1c1ccc(Cl)cc1 | 223.8 |
| N[C](C(=O)NCC(=O)O)C1CC1 | N[C-](C(=O)NCC(=O)O)C1CC1 | 113.3 |
| NC(C(=O)[N]CC(=O)O)C1CC1 | NC(C(=O)[N-]CC(=O)O)C1CC1 | 358.9 |
| NC(C(=O)N[CH]C(=O)O)C1CC1 | NC(C(=O)N[CH-]C(=O)O)C1CC1 | 174.3 |
| NC(C(=O)NCC([O])=O)C1CC1 | NC(C(=O)NCC(=O)[O-])C1CC1 | 386.1 |
| C=COC(=O)[CH]c1ccc(Cl)cc1 | C=COC(=O)[CH-]c1ccc(Cl)cc1 | 238.2 |